Computed reaction thermochemistry (gas phase, 298.15 K, machine-learned potential, ±0.7 kcal/mol):

reaction	ΔH (kcal/mol)	Gibbs energy of reaction (kcal/mol)
O=C(CO)CC1CCC1 + CO (methanol) -> COC(O)(CO)CC1CCC1	-7.6	6.1
O=C(CO)CC1CCC1 + [H][H] (hydrogen) -> CCCCCC(=O)CO	-33.9	-27.0
CSN1CCC(OC(C)=O)C1 + O (water) -> CC(=O)O (acetic acid) + CSN1CCC(O)C1	3.6	2.2
CSN1CCC(OC(C)=O)C1 + ClCl (chlorine) -> CSN1CCC(OC(=O)CCl)C1 + Cl (hydrogen chloride)	-23.4	-22.2
NCc1cccc(C2CC2)c1CN + ClCl (chlorine) -> NCc1c(C(N)Cl)cccc1C1CC1 + Cl (hydrogen chloride)	-34.6	-33.4
NCc1cccc(C2CC2)c1CN + [H][H] (hydrogen) -> CC(C)c1cccc(CN)c1CN	-36.1	-27.8
CC(=N)OCP(C)C + C (methane) -> CC (ethane) + CP(C)COC=N	8.7	8.2
CC(=N)OCP(C)C + ClCl (chlorine) -> CP(C)COC(=N)CCl + Cl (hydrogen chloride)	-25.9	-25.2
CSCC(=O)c1cccc(C(=O)O)c1 + CN (methylamine) -> CN=C(CSC)c1cccc(C(=O)O)c1 + O (water)	0.3	1.7
CSCC(=O)c1cccc(C(=O)O)c1 + CN (methylamine) -> CNC(=O)c1cccc(C(=O)CSC)c1 + O (water)	-6.2	-5.5
C=Cc1cccc(C=CCCc2ccccc2)c1 + ClCl (chlorine) -> C=Cc1cccc(C=CC(Cl)Cc2ccccc2)c1 + Cl (hydrogen chloride)	-30.8	-30.2
C=Cc1cccc(C=CCCc2ccccc2)c1 + BrBr (bromine) -> BrCC(Br)c1cccc(C=CCCc2ccccc2)c1	-26.6	-14.4